## Computed conformers of CN[C@]1(NC=O)NCC[C@H]2[C@H]1[C@@H]1CCCC[C@]12CN (gas phase, atoms numbered as in the SMILES, hydrogens last, ±0.1 kcal/mol)

conformer,shape,relative energy (kcal/mol)
1,C1-N2-C3-N4 -177°; N2-C3-N4-C5 -64°; C3-N4-C5-O6 1°; C16-C17-C18-N19 -163°; C17-C18-N19-H44 -159°; N2 on C3 equatorial; N4 on C3 axial; C17 on C10 equatorial; C12 on C11 equatorial; C11 on C12 equatorial; C18 on C17 axial; C10 on C17 equatorial; hydrogen bond N2-H···O6 2.28 Å; hydrogen bond N4-H···N19 1.98 Å,0.00
2,C1-N2-C3-N4 49°; N2-C3-N4-C5 51°; C3-N4-C5-O6 -1°; C16-C17-C18-N19 77°; C17-C18-N19-H44 177°,1.52
3,C1-N2-C3-N4 -66°; N2-C3-N4-C5 -74°; C3-N4-C5-O6 4°; C16-C17-C18-N19 -163°; C17-C18-N19-H44 -152°; N2 on C3 equatorial; N4 on C3 axial; C17 on C10 equatorial; C12 on C11 equatorial; C11 on C12 equatorial; C18 on C17 axial; C10 on C17 equatorial; hydrogen bond N4-H···N19 2.02 Å; hydrogen bond N7-H···O6 2.22 Å,1.58
4,C1-N2-C3-N4 50°; N2-C3-N4-C5 -96°; C3-N4-C5-O6 -168°; C16-C17-C18-N19 -167°; C17-C18-N19-H44 -101°; N2 on C3 equatorial; N4 on C3 axial; C17 on C10 equatorial; C12 on C11 equatorial; C11 on C12 equatorial; C18 on C17 axial; C10 on C17 equatorial; hydrogen bond N4-H···N19 2.04 Å,1.93
5,C1-N2-C3-N4 -176°; N2-C3-N4-C5 -66°; C3-N4-C5-O6 -8°; C16-C17-C18-N19 75°; C17-C18-N19-H44 53°; N2 on C3 equatorial; N4 on C3 axial; C17 on C10 equatorial; C12 on C11 equatorial; C11 on C12 equatorial; C18 on C17 axial; C10 on C17 equatorial; hydrogen bond N7-H···O6 2.24 Å,2.87